## Geometry and vibrations, calculated (gas phase, Å, at the energy minimum)

### O=C=C/C=C\CCl, C5H5ClO

Vibrational wavenumbers, cm⁻¹: 24, 81, 148, 220, 271, 446, 522, 570, 605, 630, 692, 781, 937, 973, 988, 1103, 1146, 1205, 1275, 1287, 1344, 1463, 1507, 1681, 2183, 3100, 3161, 3176, 3202, 3210
Zero-point energy: 2.351 eV
Entropy at 298.15 K (vibrations below 60 cm^-1 counted as 60): 366.1 J/(mol K)
Rotational constants (GHz): 5.514, 0.869, 0.787

12
O=C=C/C=C\CCl
H 0.4145 1.9411 -0.3819
C -1.3595 1.6292 1.5369
C 0.7057 -1.5015 -0.5981
C -0.7927 0.6433 0.8625
H 0.4726 -1.7267 0.4381
Cl -0.6555 -2.1875 -1.5675
H -1.1616 -0.3482 1.0786
H 1.5857 -2.0621 -0.8929
C 0.8741 -0.0446 -0.8344
O -1.8547 2.4956 2.1253
H 1.5595 0.2584 -1.6128
C 0.2119 0.9029 -0.1538

### C#C[C@@]12OC[C@@H](OCCl)[C@@H]1[C@](NO)(C(C)=O)CC[C@@H]2Cl, C13H17Cl2NO4

Vibrational wavenumbers, cm⁻¹: 37, 64, 70, 82, 96, 105, 116, 133, 144, 156, 172, 181, 184, 214, 220, 252, 302, 314, 333, 354, 358, 366, 374, 408, 424, 463, 485, 518, 526, 544, 562, 583, 609, 654, 660, 668, 682, 705, 737, 773, 817, 874, 901, 915, 944, 950, 997, 1002, 1011, 1020, 1032, 1043, 1066, 1081, 1088, 1091, 1112, 1128, 1166, 1174, 1190, 1213, 1233, 1238, 1265, 1272, 1277, 1297, 1310, 1323, 1355, 1356, 1361, 1369, 1374, 1388, 1389, 1402, 1433, 1478, 1480, 1486, 1497, 1503, 1510, 1520, 1765, 2175, 3030, 3047, 3054, 3070, 3081, 3085, 3086, 3109, 3120, 3125, 3131, 3132, 3160, 3182, 3461, 3483, 3831
Zero-point energy: 7.978 eV
Entropy at 298.15 K (vibrations below 60 cm^-1 counted as 60): 604.9 J/(mol K)
Rotational constants (GHz): 0.365, 0.272, 0.209

37
C#C[C@@]12OC[C@@H](OCCl)[C@@H]1[C@](NO)(C(C)=O)CC[C@@H]2Cl
C -1.7358 -1.8518 -0.3895
Cl -0.5714 -3.2188 -0.4175
H 4.1360 0.7596 -0.7499
H 1.4333 -1.3256 -0.2923
H -2.6309 -2.2469 -0.8613
C 1.4453 2.3374 1.3426
H 1.1847 -0.4758 -3.1495
H -2.1895 1.7531 2.7449
C -2.4083 0.1513 -1.5717
C -1.9916 -1.4291 1.0456
H -4.2443 1.3677 -2.1055
H -1.0427 2.2607 0.5483
C 1.0861 0.8844 1.5005
C 0.7769 -1.1141 -2.3668
H 3.4566 -0.6417 0.1520
C -3.3881 0.7932 -1.8525
H 1.2682 2.6683 0.3190
C 1.1491 -0.5426 -0.9960
Cl 4.0585 -1.2009 -2.0497
C -0.1261 0.1712 -0.5624
H 0.0664 -1.5702 1.6849
O 1.8432 0.0903 2.0134
O 2.1962 0.4218 -1.0708
C -1.2321 -0.6626 -1.2420
H -2.7913 -0.6858 1.0325
H -0.1096 1.1364 -1.0790
H -0.9271 -0.5799 2.7232
C 3.4464 -0.0750 -0.7765
C -0.2795 0.4153 0.9510
H 1.1322 -2.1327 -2.5007
N -1.3126 1.4464 1.0912
H 2.4946 2.4679 1.5884
H -2.3400 -2.2901 1.6139
O -0.6522 -1.0977 -2.4612
H 0.8324 2.9389 2.0128
O -1.2920 1.9190 2.4484
C -0.7412 -0.8416 1.6824

### C#C[C@@]12OC[C@@H](OCCl)[C@@H]1[C@](NO)(C(C)=O)CC[C@H]2Cl, C13H17Cl2NO4

Vibrational wavenumbers, cm⁻¹: 40, 44, 62, 68, 87, 103, 117, 125, 160, 165, 171, 197, 215, 231, 234, 246, 287, 300, 314, 326, 345, 349, 383, 410, 430, 452, 481, 493, 534, 566, 573, 616, 625, 643, 650, 668, 685, 696, 743, 778, 828, 875, 889, 906, 954, 964, 996, 1006, 1008, 1027, 1042, 1051, 1059, 1091, 1098, 1107, 1123, 1138, 1153, 1172, 1186, 1198, 1223, 1244, 1271, 1281, 1286, 1300, 1311, 1340, 1355, 1358, 1368, 1370, 1374, 1380, 1386, 1390, 1439, 1473, 1486, 1491, 1498, 1511, 1519, 1524, 1754, 2182, 3046, 3051, 3052, 3058, 3066, 3079, 3089, 3095, 3104, 3116, 3130, 3140, 3164, 3185, 3460, 3484, 3830
Zero-point energy: 7.981 eV
Entropy at 298.15 K (vibrations below 60 cm^-1 counted as 60): 607.5 J/(mol K)
Rotational constants (GHz): 0.369, 0.256, 0.191

37
C#C[C@@]12OC[C@@H](OCCl)[C@@H]1[C@](NO)(C(C)=O)CC[C@H]2Cl
C 2.2862 0.8833 -0.1044
H -1.1350 0.9859 -0.3704
Cl -1.2123 0.5510 4.4986
N -0.3774 -0.7664 -2.1719
C 1.3819 -1.3660 -0.6546
H -2.1994 -2.5338 -1.6625
H -0.4955 2.4898 2.3591
C -0.9724 -1.8737 -0.0446
H 3.4323 -0.7518 -0.8678
C -0.2727 0.5063 1.4939
C -0.0568 -0.8409 -0.7359
H -1.2299 -1.3089 3.0653
H -2.8520 -0.5389 3.2060
C 0.9156 1.5501 -0.2958
H 1.5451 -1.7246 0.3609
C -1.7917 -0.3776 3.0567
O -0.5962 -2.4091 0.9774
H -2.7814 -2.9701 -0.0337
C 2.4400 -0.3247 -1.0053
H -2.9331 -1.2983 -0.6430
H 2.3788 -0.0005 -2.0462
C 0.7136 2.6326 -2.7245
C 0.8101 2.1669 -1.6182
C 0.2773 1.8867 1.8922
C -2.3153 -2.1950 -0.6340
C -0.2090 0.5224 -0.0304
H 0.6231 3.0668 -3.6894
Cl 3.6061 2.0489 -0.3664
H 0.3224 -0.3020 1.9225
H 1.4674 -2.2315 -1.3134
O -1.6322 0.3161 1.8792
O -1.5556 0.0303 -2.3774
O 0.6825 2.5426 0.6883
H 1.1233 1.7992 2.5764
H 0.3449 -0.2011 -2.6076
H 2.3707 0.5788 0.9392
H -2.1032 -0.5429 -2.9180

### C#C[C@@]12OC[C@@H](OCCl)[C@H]1[C@@](NO)(C(C)=O)CC[C@@H]2Cl, C13H17Cl2NO4

Vibrational wavenumbers, cm⁻¹: 33, 51, 68, 73, 92, 112, 117, 123, 140, 149, 159, 170, 190, 216, 242, 270, 299, 305, 331, 336, 361, 367, 393, 402, 420, 459, 479, 519, 530, 557, 586, 605, 656, 658, 672, 687, 694, 706, 757, 781, 790, 856, 882, 900, 928, 955, 990, 997, 1013, 1025, 1036, 1043, 1052, 1074, 1088, 1113, 1124, 1137, 1159, 1178, 1197, 1200, 1222, 1249, 1264, 1273, 1287, 1290, 1328, 1338, 1354, 1358, 1364, 1367, 1377, 1380, 1384, 1407, 1429, 1476, 1481, 1487, 1497, 1503, 1505, 1508, 1767, 2171, 3014, 3040, 3054, 3060, 3069, 3069, 3072, 3121, 3124, 3126, 3132, 3139, 3175, 3176, 3454, 3461, 3828
Zero-point energy: 7.977 eV
Entropy at 298.15 K (vibrations below 60 cm^-1 counted as 60): 606.8 J/(mol K)
Rotational constants (GHz): 0.381, 0.258, 0.206

37
C#C[C@@]12OC[C@@H](OCCl)[C@H]1[C@@](NO)(C(C)=O)CC[C@@H]2Cl
H 2.0829 -0.4397 -2.8552
H 0.7445 -3.1654 -0.4509
C 1.2853 -2.4674 0.1876
C 1.2853 -1.0762 -0.4918
H 0.4078 1.4704 -2.4168
Cl 2.0800 -2.7728 -3.0449
H -1.1760 2.5632 1.4339
H 1.4029 -0.0306 1.3092
C -0.7363 -0.6660 2.6464
O 0.6192 -2.3232 1.4475
H 0.6066 -1.0501 -3.6851
C -0.2701 -1.2320 1.3065
C 0.0108 1.1647 0.2890
N 1.1520 1.9864 -0.1345
C 1.2711 -1.1665 -2.8377
O -2.2231 1.0786 -0.5395
C 0.6142 -0.2172 0.5706
H -2.3488 0.4363 1.8079
H -0.9825 2.5722 -2.4441
H -1.3863 -1.3791 3.1450
H 1.8038 2.0052 0.6458
O 0.6949 3.3499 -0.2088
H -3.2975 -2.4424 -0.5209
Cl 0.6499 -0.4251 3.7572
H 2.2829 -2.8473 0.3902
C -1.0563 1.2234 -0.8225
C -0.5896 1.6672 1.6241
C -0.6594 1.5504 -2.2431
C -1.4493 0.6550 2.3820
H 2.2918 -0.7236 -0.7188
H -1.2093 0.8892 -2.9079
H 0.2511 1.9589 2.2591
H 0.9831 3.6218 -1.0830
C -2.4384 -2.0963 -0.0013
H -1.7534 1.0868 3.3347
C -1.4644 -1.6697 0.5638
O 0.5207 -1.0890 -1.6934